# Computed heats of reaction (isolated molecules, 298.15 K, ±0.03 eV)

reaction: heat of reaction (eV) | ΔG (eV)
CCCOC(=O)C(N)C(C)C + O ⇌ CC(C)C(N)C(=O)O + CCCO: 0.227 | 0.180
CCCOC(=O)C(N)C(C)C + C ⇌ CC + CCOC(=O)C(N)C(C)C: 0.119 | 0.080
CCCOC(=O)C(N)C(C)C + ClCl ⇌ CC(C)C(N)C(=O)OCCCCl + Cl: -1.211 | -1.183
CCCOC(=O)C(N)C(C)C + ClCl ⇌ CCC(Cl)OC(=O)C(N)C(C)C + Cl: -1.316 | -1.265
CCCOC(=O)C(N)C(F)(F)F + ClCl ⇌ CCCOC(=O)C(N)(Cl)C(F)(F)F + Cl: -1.205 | -1.158
CCCOC(=O)C(N)C(F)(F)F + ClCl ⇌ NC(C(=O)OCCCCl)C(F)(F)F + Cl: -1.235 | -1.188
CCCOC(=O)C(N)C(F)(F)F + O ⇌ CCCO + NC(C(=O)O)C(F)(F)F: 0.265 | 0.189
CCCOC(=O)C(N)C(F)(F)F + C ⇌ CC + CCOC(=O)C(N)C(F)(F)F: 0.122 | 0.084
CCCOC(=O)C(N)C=O + C ⇌ CC(N)C=O + CCCOC=O: 0.327 | 0.219
CCCOC(=O)C(N)C=O + C#N ⇌ CCCOC(=O)C(N)C(O)C#N: -0.724 | -0.228
CCCOC(=O)C(N)C=O + O ⇌ CCCOC(=O)C(N)C(O)O: -0.491 | 0.023
CCCOC(=O)C(N)C=O + ClCl ⇌ CCCOC(=O)C(N)(Cl)C=O + Cl: -1.311 | -1.283
CCCOC(=O)C(N)C=O + NO ⇌ CCCOC(=O)C(N)C=NO + O: -0.508 | -0.434
CCCOC(=O)C(N)C=O + CO ⇌ CCCOC(=O)C(N)C(O)OC: -0.695 | -0.118
CCCOC(=O)C(N)C=O + [H][H] ⇌ CCCOC(=O)C(N)CO: -0.881 | -0.494
CCCOC(=O)C(N)C=O + O ⇌ CCCO + NC(C=O)C(=O)O: 0.153 | 0.114